Computed reaction enthalpies from bond strengths (gas phase, 298.15 K, bond dissociation enthalpies in kJ/mol, machine-learned potential, ±2 kJ/mol)

C#Cc1cccc(N)c1 + N (ammonia) → C#Cc1cc(N)cc(N)c1 + [H][H] (hydrogen); broken C-H in C#Cc1cccc(N)c1 471.6, N-H in N (ammonia) 448.6; formed C-N in C#Cc1cc(N)cc(N)c1 436.8, H-H in [H][H] (hydrogen) 435.4; ΔH 920.2 - 872.2 = 48.0 kJ/mol